## Geometry and vibrations (calculated, isolated molecules, Å, at the energy minimum)

### C#CC[P@](OC(=O)c1nnon1)[C@H](S)[C@H](C)[Si](C)(C)C, C11H18N3O3PSSi

Vibrational wavenumbers, cm⁻¹: 22, 29, 34, 42, 45, 58, 85, 92, 111, 125, 130, 146, 160, 173, 176, 179, 189, 202, 211, 220, 222, 230, 238, 248, 259, 283, 289, 312, 329, 367, 398, 469, 489, 518, 565, 603, 642, 651, 655, 657, 684, 684, 688, 699, 704, 712, 726, 771, 775, 788, 806, 820, 846, 863, 868, 874, 898, 963, 969, 976, 1004, 1040, 1065, 1086, 1114, 1176, 1195, 1201, 1211, 1248, 1288, 1288, 1295, 1299, 1335, 1358, 1411, 1445, 1456, 1459, 1462, 1469, 1471, 1478, 1485, 1502, 1511, 1556, 1790, 2170, 2693, 3022, 3024, 3025, 3025, 3028, 3052, 3055, 3094, 3103, 3104, 3106, 3109, 3111, 3112, 3118, 3128, 3459
Zero-point energy: 7.637 eV
Entropy at 298.15 K (vibrations below 60 cm^-1 counted as 60): 705.4 J/(mol K)
Rotational constants (GHz): 0.357, 0.189, 0.144

38
C#CC[P@](OC(=O)c1nnon1)[C@H](S)[C@H](C)[Si](C)(C)C
C 0.2536 3.3768 -3.0106
C -0.7198 2.8498 -2.5322
C -1.8600 2.1638 -1.9484
P -1.4938 0.9129 -0.6317
O -0.8699 2.1049 0.4472
C -0.7936 1.7939 1.7363
O -0.9584 0.7079 2.2222
C -0.4535 2.9849 2.5601
N -0.2647 2.9162 3.9261
N -0.0010 4.0692 4.3257
O -0.0147 4.9266 3.2022
N -0.3036 4.1971 2.1137
C 0.0928 0.2218 -1.2459
S -0.3831 -0.7316 -2.7366
C 0.8578 -0.6419 -0.2348
C 2.3031 -0.8229 -0.7173
Si 0.1438 -2.3249 0.3192
C -1.7188 -2.3609 0.4255
C 0.8593 -2.6252 2.0183
C 0.7108 -3.6734 -0.8474
H 1.0963 3.8652 -3.4337
H -2.4306 1.6425 -2.7176
H -2.5376 2.8783 -1.4779
H 0.7302 1.0431 -1.5809
H -0.3236 0.2994 -3.5887
H 0.8942 -0.0591 0.6924
H 2.3303 -1.3377 -1.6774
H 2.8895 -1.4074 -0.0077
H 2.7960 0.1436 -0.8400
H -2.0267 -3.3475 0.7798
H -2.0939 -1.6148 1.1251
H -2.1938 -2.1900 -0.5410
H 0.4998 -1.8696 2.7188
H 0.5602 -3.6035 2.3975
H 1.9498 -2.5920 2.0139
H 1.7982 -3.7430 -0.8895
H 0.3305 -4.6369 -0.5024
H 0.3450 -3.5156 -1.8624

### C#CC[P@](OC(=O)c1nnon1)[C@@H](S)[C@H](C)[Si](C)(C)C, C11H18N3O3PSSi

Vibrational wavenumbers, cm⁻¹: 21, 29, 33, 37, 41, 57, 64, 89, 104, 130, 134, 147, 154, 158, 166, 178, 186, 189, 206, 208, 213, 219, 234, 246, 261, 274, 310, 320, 331, 337, 372, 492, 499, 533, 603, 606, 634, 643, 655, 657, 675, 680, 684, 690, 701, 702, 744, 760, 768, 799, 811, 816, 851, 860, 868, 874, 922, 928, 963, 969, 993, 1040, 1080, 1087, 1110, 1189, 1197, 1209, 1232, 1250, 1276, 1286, 1287, 1294, 1333, 1361, 1416, 1448, 1457, 1461, 1463, 1468, 1472, 1479, 1486, 1503, 1510, 1557, 1792, 2168, 2698, 2994, 3019, 3023, 3024, 3028, 3046, 3062, 3086, 3100, 3103, 3104, 3106, 3106, 3108, 3112, 3126, 3460
Zero-point energy: 7.628 eV
Entropy at 298.15 K (vibrations below 60 cm^-1 counted as 60): 711.6 J/(mol K)
Rotational constants (GHz): 0.507, 0.137, 0.131

38
C#CC[P@](OC(=O)c1nnon1)[C@@H](S)[C@H](C)[Si](C)(C)C
C 2.0955 2.0467 1.1090
C 1.5579 1.1921 1.7690
C 0.9099 0.1193 2.5039
P 0.5366 -1.3957 1.4977
O 2.0722 -1.6280 0.7966
C 3.0288 -2.1243 1.5725
O 2.9516 -2.3126 2.7562
C 4.2598 -2.4193 0.7941
N 5.4124 -2.9039 1.3784
N 6.2585 -3.0493 0.4719
O 5.6576 -2.6532 -0.7437
N 4.3988 -2.2635 -0.4896
C -0.1504 -0.6159 -0.0271
S -0.3567 -1.9270 -1.2736
C -1.3933 0.2427 0.2363
C -2.5405 -0.5252 0.9005
Si -1.9820 1.2225 -1.2842
C -3.2127 0.2639 -2.3099
C -2.8166 2.7592 -0.6186
C -0.5025 1.7164 -2.3116
H 2.5766 2.8142 0.5551
H 1.5275 -0.2129 3.3391
H -0.0448 0.4498 2.9196
H 0.6451 0.0074 -0.4424
H -1.2968 -2.6233 -0.6231
H -1.0698 1.0327 0.9272
H -2.9207 -1.3127 0.2490
H -2.2432 -0.9920 1.8426
H -3.3742 0.1429 1.1183
H -3.5797 0.8873 -3.1275
H -4.0761 -0.0395 -1.7158
H -2.7624 -0.6304 -2.7384
H -2.1131 3.3797 -0.0610
H -3.2222 3.3636 -1.4316
H -3.6438 2.5103 0.0484
H -0.8040 2.4002 -3.1068
H 0.2460 2.2259 -1.7017
H -0.0291 0.8519 -2.7788

### C#CC[P@](OC(=O)c1nnon1)[C@@H](S)[C@@H](C)[Si](C)(C)C, C11H18N3O3PSSi

Vibrational wavenumbers, cm⁻¹: 17, 23, 29, 32, 41, 53, 60, 89, 115, 130, 136, 147, 151, 161, 172, 181, 192, 205, 212, 216, 218, 231, 233, 242, 264, 280, 310, 314, 332, 362, 399, 467, 490, 506, 565, 624, 638, 651, 654, 657, 674, 681, 688, 698, 701, 722, 744, 769, 774, 799, 809, 811, 855, 861, 865, 871, 894, 964, 970, 978, 1004, 1041, 1059, 1085, 1121, 1190, 1193, 1210, 1230, 1239, 1290, 1290, 1293, 1299, 1327, 1332, 1411, 1449, 1454, 1458, 1460, 1468, 1470, 1472, 1476, 1503, 1512, 1572, 1797, 2169, 2703, 2991, 3024, 3026, 3029, 3030, 3045, 3052, 3097, 3100, 3102, 3106, 3108, 3113, 3118, 3120, 3126, 3459
Zero-point energy: 7.635 eV
Entropy at 298.15 K (vibrations below 60 cm^-1 counted as 60): 708.2 J/(mol K)
Rotational constants (GHz): 0.515, 0.139, 0.132

38
C#CC[P@](OC(=O)c1nnon1)[C@@H](S)[C@@H](C)[Si](C)(C)C
C 1.0627 -1.6626 -3.2477
C 0.2287 -0.8701 -2.8859
C -0.7343 0.1052 -2.4046
P -0.2014 1.0934 -0.9249
O 1.3111 1.6362 -1.5077
C 1.3197 2.6082 -2.4135
O 0.3624 3.0515 -2.9854
C 2.7085 3.0875 -2.6486
N 3.8152 2.6699 -1.9364
N 4.8065 3.2773 -2.3966
O 4.3510 4.1129 -3.4346
N 3.0235 3.9617 -3.5580
C 0.5803 -0.2226 0.0930
S 1.5012 0.5696 1.4563
C -0.4278 -1.2483 0.6377
C 0.3236 -2.5270 1.0376
Si -1.6399 -0.7457 2.0228
C -2.3874 0.9440 1.7543
C -3.0067 -2.0230 1.9727
C -0.8191 -0.8031 3.7000
H 1.7825 -2.3659 -3.5867
H -0.9730 0.8340 -3.1802
H -1.6729 -0.3781 -2.1235
H 1.3059 -0.7417 -0.5367
H 2.4482 1.1217 0.6887
H -1.0795 -1.5168 -0.2045
H 0.8576 -2.9405 0.1805
H 1.0537 -2.3195 1.8190
H -0.3582 -3.2929 1.4073
H -1.6346 1.7314 1.7813
H -2.9145 1.0200 0.8021
H -3.1110 1.1406 2.5487
H -2.6357 -3.0290 2.1712
H -3.7617 -1.7964 2.7273
H -3.5049 -2.0357 1.0017
H -0.0932 -0.0009 3.8274
H -0.3082 -1.7515 3.8690
H -1.5785 -0.6940 4.4771